**Conformers (calculated, gas phase, atoms numbered as in the SMILES, hydrogens last, ±0.1 kcal/mol)**

CC(=O)N(/C=N/O)c1nnco1:

conformer: shape, ΔE (kcal/mol)
- 1: C1-C2-N4-C5 180°; C2-N4-C5-N6 173°; C5-N6-O7-H17 178°; C2-N4-C8-N9 -65°, 0.00
- 2: C1-C2-N4-C5 -27°; C2-N4-C5-N6 -24°; C5-N6-O7-H17 175°; C2-N4-C8-N9 140°, 3.34
- 3: C1-C2-N4-C5 7°; C2-N4-C5-N6 -28°; C5-N6-O7-H17 178°; C2-N4-C8-N9 -118°, 4.20

CC(=O)N(/C=N\O)c1nnco1:

- 1: C1-C2-N4-C5 -172°; C2-N4-C5-N6 -158°; C5-N6-O7-H17 178°; C2-N4-C8-N9 57°, 0.00
- 2: C1-C2-N4-C5 173°; C2-N4-C5-N6 167°; C5-N6-O7-H17 178°; C2-N4-C8-N9 92°, 0.44
- 3: C1-C2-N4-C5 9°; C2-N4-C5-N6 -153°; C5-N6-O7-H17 -178°; C2-N4-C8-N9 -111°, 2.82
- 4: C1-C2-N4-C5 -30°; C2-N4-C5-N6 -41°; C5-N6-O7-H17 -175°; C2-N4-C8-N9 148°, 3.70
- 5: C1-C2-N4-C5 -169°; C2-N4-C5-N6 60°; C5-N6-O7-H17 -178°; C2-N4-C8-N9 18°, 3.97

CC(=O)N(/C=N/c1ccccc1)c1cc(OCCCN)c[nH]1:

- 1: C1-C2-N4-C5 -174°; C2-N4-C5-N6 174°; C5-N6-C7-C8 -139°; C2-N4-C13-C14 66°; C14-C15-O16-C17 179°, 0.00
- 2: C1-C2-N4-C5 178°; C2-N4-C5-N6 -173°; C5-N6-C7-C8 -140°; C2-N4-C13-C14 -75°; C14-C15-O16-C17 -178°, 0.05
- 3: C1-C2-N4-C5 2°; C2-N4-C5-N6 -177°; C5-N6-C7-C8 -135°; C2-N4-C13-C14 -1°; C14-C15-O16-C17 -179°; hydrogen bond N22-H···N6 1.91 Å, 2.86
- 4: C1-C2-N4-C5 -2°; C2-N4-C5-N6 179°; C5-N6-C7-C8 135°; C2-N4-C13-C14 -8°; C14-C15-O16-C17 11°; hydrogen bond N22-H···N6 1.93 Å, 3.93
- 5: C1-C2-N4-C5 2°; C2-N4-C5-N6 177°; C5-N6-C7-C8 -46°; C2-N4-C13-C14 160°; C14-C15-O16-C17 -174°; hydrogen bond N22-H···O3 1.94 Å, 4.35

CC(=O)N(/C=N\c1ccccc1)c1cc(OCCCN)c[nH]1:

- 1: C1-C2-N4-C5 170°; C2-N4-C5-N6 166°; C5-N6-C7-C8 -78°; C2-N4-C13-C14 -81°; C14-C15-O16-C17 -173°, 0.00
- 2: C1-C2-N4-C5 3°; C2-N4-C5-N6 141°; C5-N6-C7-C8 136°; C2-N4-C13-C14 147°; C14-C15-O16-C17 168°; hydrogen bond N22-H···O3 2.13 Å, 1.89
- 3: C1-C2-N4-C5 -3°; C2-N4-C5-N6 -151°; C5-N6-C7-C8 -134°; C2-N4-C13-C14 -144°; C14-C15-O16-C17 -171°; hydrogen bond N22-H···O3 2.20 Å, 2.18
- 4: C1-C2-N4-C5 0°; C2-N4-C5-N6 -61°; C5-N6-C7-C8 -47°; C2-N4-C13-C14 165°; C14-C15-O16-C17 -5°; hydrogen bond N22-H···O3 2.01 Å, 2.56
- 5: C1-C2-N4-C5 -3°; C2-N4-C5-N6 -148°; C5-N6-C7-C8 -136°; C2-N4-C13-C14 -145°; C14-C15-O16-C17 -179°; hydrogen bond N22-H···O3 2.15 Å, 2.66

CC(=O)N(C=O)c1cccc(C(=O)Nc2cnns2)c1:

- 1: C1-C2-N4-C5 170°; C2-N4-C5-O6 -175°; C2-N4-C7-C8 -66°; C10-C11-C12-O13 28°; C11-C12-N14-C15 179°, 0.00
- 2: C1-C2-N4-C5 -177°; C2-N4-C5-O6 179°; C2-N4-C7-C8 -107°; C10-C11-C12-O13 154°; C11-C12-N14-C15 -179°, 0.38
- 3: C1-C2-N4-C5 -1°; C2-N4-C5-O6 -1°; C2-N4-C7-C8 -62°; C10-C11-C12-O13 -155°; C11-C12-N14-C15 180°, 1.67
- 4: C1-C2-N4-C5 1°; C2-N4-C5-O6 -3°; C2-N4-C7-C8 121°; C10-C11-C12-O13 -13°; C11-C12-N14-C15 180°, 2.12
- 5: C1-C2-N4-C5 -170°; C2-N4-C5-O6 175°; C2-N4-C7-C8 67°; C10-C11-C12-O13 -30°; C11-C12-N14-C15 -180°, 2.55

CC(=O)N(C[C@H](CNc1nnno1)[Si](C)(C)C)C(F)(F)F:

- 1: C1-C2-N4-C5 174°; C2-N4-C5-C6 101°; N4-C5-C6-C7 -60°; C5-C6-C7-N8 -60°; C6-C7-N8-C9 -111°; hydrogen bond N8-H···O3 2.00 Å, 0.00
- 2: C1-C2-N4-C5 172°; C2-N4-C5-C6 109°; N4-C5-C6-C7 -80°; C5-C6-C7-N8 56°; C6-C7-N8-C9 61°; hydrogen bond N8-H···O3 2.00 Å, 1.34
- 3: C1-C2-N4-C5 -171°; C2-N4-C5-C6 -95°; N4-C5-C6-C7 64°; C5-C6-C7-N8 61°; C6-C7-N8-C9 73°; hydrogen bond N8-H···O3 2.04 Å, 2.52
- 4: C1-C2-N4-C5 176°; C2-N4-C5-C6 76°; N4-C5-C6-C7 -145°; C5-C6-C7-N8 64°; C6-C7-N8-C9 -170°; hydrogen bond N8-H···O3 2.04 Å, 4.09
- 5: C1-C2-N4-C5 -173°; C2-N4-C5-C6 -83°; N4-C5-C6-C7 -63°; C5-C6-C7-N8 -64°; C6-C7-N8-C9 -111°, 4.29